**Geometry and vibrations, calculated (gas phase, Å, at the energy minimum)**

CN(C)c1cocc1O, C6H9NO2

Frequencies (harmonic, cm-1): 66, 159, 171, 259, 278, 290, 311, 373, 404, 459, 540, 595, 607, 675, 725, 747, 771, 880, 968, 1059, 1074, 1124, 1162, 1185, 1192, 1228, 1234, 1291, 1302, 1367, 1446, 1459, 1473, 1492, 1506, 1510, 1524, 1617, 1697, 2966, 2981, 3087, 3088, 3136, 3137, 3288, 3301, 3791
Zero-point energy: 389 kJ/mol
Entropy at 298.15 K (vibrations below 60 cm^-1 counted as 60): 379.7 J/(mol K)
Rotational constants (GHz): 2.600, 1.466, 1.039

18
CN(C)c1cocc1O
H 1.338 0.559 -2.379
H 2.121 0.391 -0.791
H 0.639 -1.748 -2.256
C -1.252 0.960 2.181
N 0.100 -0.260 -0.907
H 1.342 -1.967 -0.645
O -1.431 2.114 0.046
H -1.758 1.562 2.911
H 0.922 1.666 -1.061
C -1.031 1.098 0.853
H -0.386 -2.287 -0.918
C -0.288 -0.053 0.429
H 0.331 -1.770 1.723
C -0.125 -0.814 1.544
C 1.184 0.639 -1.304
O -0.703 -0.213 2.618
H -1.447 1.764 -0.851
C 0.445 -1.641 -1.191

C[Si](C)(C)NCOc1ccc[nH]1, C8H16N2OSi

Frequencies (harmonic, cm-1): 17, 28, 48, 93, 125, 144, 164, 170, 172, 201, 228, 239, 258, 302, 342, 427, 446, 515, 606, 619, 624, 646, 670, 675, 695, 703, 709, 732, 752, 768, 781, 857, 862, 869, 882, 891, 956, 1009, 1046, 1089, 1103, 1137, 1172, 1267, 1286, 1290, 1294, 1296, 1316, 1408, 1430, 1450, 1455, 1459, 1462, 1468, 1472, 1478, 1504, 1519, 1537, 1625, 3023, 3029, 3029, 3060, 3105, 3108, 3109, 3112, 3118, 3120, 3138, 3250, 3262, 3284, 3578, 3693
Zero-point energy: 615 kJ/mol
Entropy at 298.15 K (vibrations below 60 cm^-1 counted as 60): 507.2 J/(mol K)
Rotational constants (GHz): 1.538, 0.455, 0.440

28
C[Si](C)(C)NCOc1ccc[nH]1
H -0.642 2.704 2.823
O -0.496 -1.227 -1.323
C -0.939 0.122 -1.598
N 1.377 -2.487 -0.813
H 0.782 -0.399 1.892
Si -1.017 1.062 1.015
H 0.675 2.743 1.658
C 0.841 -1.389 -1.410
H -0.863 3.518 1.271
C -0.409 2.656 1.759
C 2.741 -2.501 -1.017
C 3.059 -1.387 -1.743
N -0.512 1.088 -0.650
H -2.022 0.033 -1.589
H 0.839 -3.168 -0.312
H 4.048 -1.108 -2.064
H 1.749 0.248 -2.555
H -0.605 0.388 -2.601
H -0.577 -0.337 3.020
H -3.328 1.768 0.470
H -3.249 0.995 2.056
C -0.307 -0.382 1.963
H 3.352 -3.295 -0.630
C 1.850 -0.667 -1.999
C -2.876 0.949 1.031
H 0.437 1.388 -0.815
H -0.681 -1.323 1.557
H -3.226 0.009 0.603

CC(C)[C@H]1CN[C@]23NCCCCC[C@@H]2[C@@H](CN[C@@H]2CCCN2)C[C@@H]13, C20H38N4

Frequencies (harmonic, cm-1): 26, 35, 45, 57, 69, 81, 89, 103, 120, 149, 168, 190, 203, 210, 223, 232, 239, 254, 278, 292, 298, 321, 331, 341, 355, 375, 412, 414, 447, 454, 459, 476, 516, 551, 567, 580, 601, 603, 660, 676, 705, 720, 747, 757, 783, 794, 813, 827, 859, 876, 878, 880, 888, 906, 913, 917, 926, 929, 937, 954, 968, 970, 984, 997, 1008, 1014, 1021, 1028, 1035, 1037, 1043, 1064, 1077, 1088, 1099, 1117, 1127, 1131, 1140, 1143, 1154, 1158, 1182, 1183, 1189, 1192, 1204, 1214, 1220, 1225, 1239, 1247, 1264, 1272, 1280, 1285, 1287, 1289, 1301, 1310, 1312, 1320, 1324, 1328, 1339, 1341, 1348, 1348, 1358, 1366, 1377, 1380, 1384, 1385, 1396, 1398, 1400, 1401, 1405, 1407, 1410, 1420, 1434, 1448, 1460, 1470, 1485, 1489, 1492, 1493, 1494, 1494, 1498, 1499, 1503, 1506, 1508, 1512, 1513, 1520, 1523, 1523, 2939, 2961, 3003, 3004, 3008, 3010, 3016, 3022, 3025, 3027, 3028, 3039, 3040, 3041, 3045, 3049, 3049, 3051, 3061, 3066, 3071, 3072, 3091, 3093, 3093, 3094, 3100, 3100, 3103, 3108, 3109, 3114, 3124, 3138, 3478, 3482, 3511, 3555
Zero-point energy: 1515 kJ/mol
Entropy at 298.15 K (vibrations below 60 cm^-1 counted as 60): 665.3 J/(mol K)
Rotational constants (GHz): 0.377, 0.141, 0.116

62
CC(C)[C@H]1CN[C@]23NCCCCC[C@@H]2[C@@H](CN[C@@H]2CCCN2)C[C@@H]13
C 2.531 -3.838 1.022
H -0.939 2.404 -0.558
H 3.256 -5.347 -1.110
C -1.906 0.864 -2.971
C 0.474 -0.748 -1.137
C 2.521 -1.987 -0.691
H -2.760 5.477 3.282
H -2.586 1.537 0.879
H 1.296 -1.034 2.142
H -2.428 -1.405 -1.465
C -0.704 1.744 -2.596
C -1.979 4.809 2.927
C -0.293 1.720 -1.115
H -2.344 1.303 -3.870
H -0.173 4.554 4.140
N -2.563 3.734 2.119
N -0.383 -1.894 -1.400
H -1.448 0.039 -0.623
H 3.276 -4.093 -2.345
H -0.174 2.189 3.850
C 2.365 -1.555 -2.197
H -0.939 2.777 -2.858
H -1.884 -2.617 -2.584
H -0.738 2.925 1.605
H -1.311 5.393 2.292
C 3.371 -4.276 -1.276
H 2.062 -0.071 0.005
C -0.410 0.340 -0.494
C -0.120 0.232 1.036
C -1.151 2.646 3.697
H -1.999 -0.625 1.586
H -3.412 3.403 2.569
H -1.655 4.292 5.040
H 4.385 -4.000 -0.979
H 2.039 -2.410 -2.793
C -1.634 -0.617 -3.304
H -2.446 -0.937 -3.963
H 1.801 0.403 -2.169
H -0.709 -0.694 -3.877
C -1.619 -1.647 -2.161
H 1.347 -3.795 -0.754
H 3.517 -3.518 1.367
H 0.147 -2.602 -1.887
H 0.724 2.112 -1.002
C -1.599 2.645 2.233
H 2.461 -4.916 1.172
C 1.518 -1.024 -0.050
H 3.530 -1.737 -0.348
H 1.783 -3.361 1.649
H -1.888 2.080 4.270
N -2.233 1.415 1.821
C -1.178 4.139 4.074
H 3.299 -1.208 -2.635
H -2.687 0.935 -2.205
N 1.337 -0.488 -2.314
C 0.705 -1.062 1.226
C 2.353 -3.490 -0.453
H 0.133 1.445 -3.225
H -1.116 0.066 2.933
C -1.387 0.229 1.887
H 0.516 1.074 1.333
H 0.046 -1.932 1.252

C#CCCN(C)/C=C/CC, C9H15N

Frequencies (harmonic, cm-1): 37, 60, 81, 117, 130, 162, 178, 253, 264, 290, 330, 356, 373, 447, 466, 509, 598, 646, 650, 771, 783, 815, 886, 927, 965, 972, 1028, 1040, 1064, 1094, 1104, 1149, 1154, 1197, 1253, 1294, 1301, 1311, 1323, 1348, 1396, 1399, 1408, 1412, 1459, 1482, 1491, 1493, 1499, 1504, 1512, 1527, 1712, 2174, 2975, 3019, 3033, 3045, 3055, 3062, 3078, 3085, 3109, 3110, 3115, 3127, 3145, 3164, 3462
Zero-point energy: 579 kJ/mol
Entropy at 298.15 K (vibrations below 60 cm^-1 counted as 60): 455.1 J/(mol K)
Rotational constants (GHz): 2.199, 0.546, 0.477

25
C#CCCN(C)/C=C/CC
H -1.739 -0.436 1.464
H -0.264 0.028 -2.591
C 0.516 1.534 -1.243
H -0.546 -0.769 3.726
H 1.018 -0.544 -1.537
C 1.666 0.556 -3.202
H -2.434 1.390 0.329
C 2.477 0.822 -4.053
H -2.034 0.162 -0.878
H 1.114 0.611 1.060
C 0.693 0.302 -2.145
H 0.120 -3.139 3.474
C -0.291 -2.592 2.626
H 0.193 -2.952 1.719
H 0.168 2.374 -1.844
H 0.975 -0.862 2.865
H -2.028 1.886 -1.318
C -0.090 -1.088 2.784
C -1.796 1.175 -0.527
H 3.189 1.039 -4.810
H -1.352 -2.834 2.554
C 0.049 0.511 0.875
N -0.411 1.329 -0.149
H 1.485 1.810 -0.825
C -0.678 -0.312 1.645

C#CCCN(C)/C=C\CC, C9H15N

Frequencies (harmonic, cm-1): 27, 50, 80, 88, 121, 160, 217, 252, 286, 318, 322, 335, 416, 443, 482, 558, 645, 648, 696, 750, 776, 811, 821, 902, 963, 971, 1023, 1029, 1064, 1077, 1099, 1129, 1150, 1195, 1270, 1297, 1302, 1305, 1331, 1348, 1398, 1410, 1427, 1453, 1469, 1484, 1496, 1500, 1503, 1506, 1518, 1533, 1704, 2174, 2989, 3031, 3045, 3046, 3055, 3084, 3088, 3102, 3109, 3110, 3124, 3136, 3145, 3166, 3464
Zero-point energy: 580 kJ/mol
Entropy at 298.15 K (vibrations below 60 cm^-1 counted as 60): 452.6 J/(mol K)
Rotational constants (GHz): 3.956, 0.498, 0.478

25
C#CCCN(C)/C=C\CC
H -0.687 -0.687 1.758
H 1.676 1.116 -0.496
H 1.878 -0.357 -1.440
C -1.276 -3.407 -1.441
H -1.211 1.460 2.224
C -0.269 0.056 1.088
C -0.195 2.621 0.668
H 1.887 2.641 1.285
H -1.838 -1.543 -0.663
H 0.045 -2.453 0.706
H 0.803 3.450 2.405
H -1.681 -5.601 -1.841
H 0.417 0.623 -1.640
H 0.014 2.478 -0.388
C 1.006 3.280 1.348
C 1.152 0.260 -0.913
C -0.598 1.337 1.339
H 1.244 4.240 0.889
C -1.483 -4.576 -1.650
N 0.569 -0.527 0.149
C 0.241 -1.891 -0.208
C -0.975 -2.012 -1.139
H -1.042 3.307 0.717
H 1.109 -2.345 -0.688
H -0.787 -1.471 -2.068